# Proton affinities (calculated, isolated molecules, 298.15 K, ±0.5 kcal/mol)

## CN(C)CC(=O)OO

ion formed: atom | proton affinity (kcal/mol)
- C[NH+](C)CC(=O)OO: N | 220.5

## COC(=O)CC(=O)OO

- COC(=[OH+])CC(=O)OO: O | 200.4

## COCC(=O)OO

- COCC(=[OH+])OO: O | 192.1
- C[OH+]CC(=O)OO: O | 187.8
- COCC(=O)[OH+]O: O | 171.3

## CP(C)CC(=O)OO

- C[PH+](C)CC(=O)OO: P | 218.4
- CP(C)CC(=[OH+])OO: O | 193.9

## CS(=O)CC(=O)OO

- CS(=[OH+])CC(=O)OO: O | 205.0

## CSCC(=O)OO

- C[SH+]CC(=O)OO: S | 191.4
- CSCC(=[OH+])OO: O | 190.1